**Bond lengths and angles, calculated (gas phase, atoms numbered as in the SMILES, hydrogens last)**

**CO[C@@]1(C(F)F)N[C@@H](N)[C@@H]1C(C)=O**

bond     length (Å)
C1-O2    1.415
O2-C3    1.391
C3-C4    1.523
C4-F5    1.364
C4-F6    1.356
C3-N7    1.461
N7-C8    1.486
C8-N9    1.433
C8-C10   1.539
C10-C11  1.507
C11-C12  1.503
C11=O13  1.212
C10-C3   1.547
C1-H14   1.089
C1-H15   1.092
C1-H16   1.085
C4-H17   1.085
N7-H18   1.013
C8-H19   1.090
N9-H20   1.011
N9-H21   1.012
C10-H22  1.092
C12-H23  1.085
C12-H24  1.091
C12-H25  1.089

angle      value (degrees)
C1-O2-C3   116.0
O2-C3-C4   103.3
O2-C3-N7   116.7
O2-C3-C10  120.9
C4-C3-N7   113.6
C4-C3-C10  114.1
N7-C3-C10  88.5
C3-C4-F5   109.4
C3-C4-F6   108.9
F5-C4-F6   106.4
C3-N7-C8   92.2
N7-C8-N9   118.2
N7-C8-C10  88.0
N9-C8-C10  116.0

**CO[C@@]1(C(F)F)N[C@H](N)[C@@H]1C(C)=O**

bond     length (Å)
C1-O2    1.416
O2-C3    1.395
C3-C4    1.526
C4-F5    1.357
C4-F6    1.363
C3-N7    1.459
N7-C8    1.484
C8-N9    1.437
C8-C10   1.555
C10-C11  1.508
C11-C12  1.502
C11=O13  1.212
C10-C3   1.548
C1-H14   1.089
C1-H15   1.085
C1-H16   1.092
C4-H17   1.084
N7-H18   1.012
C8-H19   1.089
N9-H20   1.011
N9-H21   1.010
C10-H22  1.091
C12-H23  1.091
C12-H24  1.085
C12-H25  1.089

angle      value (degrees)
C1-O2-C3   116.2
O2-C3-C4   102.2
O2-C3-N7   116.4
O2-C3-C10  119.0
C4-C3-N7   114.0
C4-C3-C10  117.2
N7-C3-C10  88.7
C3-C4-F5   108.1
C3-C4-F6   110.6
F5-C4-F6   105.9
C3-N7-C8   93.4
N7-C8-N9   119.6
N7-C8-C10  87.5
N9-C8-C10  115.6